## Calculated conformers (isolated molecules, atoms numbered as in the SMILES, hydrogens last, ±0.004 eV)

### CN[C@@H]1CCCC[C@@H]1F

conformer  shape                                                   energy above the lowest (eV)
1          C1-N2-C3-C4 -72°; N2 on C3 axial; F9 on C8 equatorial   0.000
2          C1-N2-C3-C4 -170°; N2 on C3 equatorial; F9 on C8 axial  0.013
3          C1-N2-C3-C4 -157°; N2 on C3 axial; F9 on C8 equatorial  0.075
4          C1-N2-C3-C4 -80°; N2 on C3 equatorial; F9 on C8 axial   0.105
5          C1-N2-C3-C4 -162°; N2 on C3 axial; F9 on C8 equatorial  0.121

### CN[C@@H]1CCCC[C@H]1F

conformer  shape                                                        energy above the lowest (eV)
1          C1-N2-C3-C4 -73°; N2 on C3 equatorial; F9 on C8 equatorial   0.000
2          C1-N2-C3-C4 -158°; N2 on C3 equatorial; F9 on C8 equatorial  0.064
3          C1-N2-C3-C4 62°; N2 on C3 equatorial; F9 on C8 equatorial    0.071
4          C1-N2-C3-C4 -161°; N2 on C3 axial; F9 on C8 axial            0.081
5          C1-N2-C3-C4 -70°; N2 on C3 equatorial; F9 on C8 equatorial   0.146

### CN[C@@H]1CCCC[C@@H]1NC(=O)NNc1cc(S(N)(=O)=O)ncn1

conformer  shape                                                                                                                                      energy above the lowest (eV)
1          C1-N2-C3-C4 -72°; C7-C8-N9-C10 71°; C8-N9-C10-O11 11°; N9-C10-N12-N13 -170°; C10-N12-N13-C14 -88°; N2 on C3 axial; N9 on C8 equatorial     0.000
2          C1-N2-C3-C4 -167°; C7-C8-N9-C10 74°; C8-N9-C10-O11 -11°; N9-C10-N12-N13 -168°; C10-N12-N13-C14 124°; N2 on C3 equatorial; N9 on C8 axial   0.042
3          C1-N2-C3-C4 -179°; C7-C8-N9-C10 106°; C8-N9-C10-O11 164°; N9-C10-N12-N13 -174°; C10-N12-N13-C14 -93°; N2 on C3 equatorial; N9 on C8 axial  0.071
4          C1-N2-C3-C4 -71°; C7-C8-N9-C10 56°; C8-N9-C10-O11 24°; N9-C10-N12-N13 -15°; C10-N12-N13-C14 76°; hydrogen bond N9-H···N2 2.18 Å            0.085
5          C1-N2-C3-C4 -72°; C7-C8-N9-C10 72°; C8-N9-C10-O11 12°; N9-C10-N12-N13 24°; C10-N12-N13-C14 76°                                             0.239

### CN[C@@H]1CCCC[C@H]1NC(=O)NNc1cc(S(N)(=O)=O)ncn1

conformer  shape                                                                                                                                          energy above the lowest (eV)
1          C1-N2-C3-C4 -58°; C7-C8-N9-C10 -146°; C8-N9-C10-O11 14°; N9-C10-N12-N13 -164°; C10-N12-N13-C14 60°; N2 on C3 equatorial; N9 on C8 equatorial   0.000
2          C1-N2-C3-C4 -153°; C7-C8-N9-C10 -100°; C8-N9-C10-O11 -5°; N9-C10-N12-N13 160°; C10-N12-N13-C14 -58°; N2 on C3 equatorial; N9 on C8 equatorial  0.145
3          C1-N2-C3-C4 -67°; C7-C8-N9-C10 -105°; C8-N9-C10-O11 -7°; N9-C10-N12-N13 164°; C10-N12-N13-C14 -59°; N2 on C3 axial; N9 on C8 axial             0.148
4          C1-N2-C3-C4 -171°; C7-C8-N9-C10 67°; C8-N9-C10-O11 -9°; N9-C10-N12-N13 178°; C10-N12-N13-C14 86°                                               0.282
5          C1-N2-C3-C4 -158°; C7-C8-N9-C10 -159°; C8-N9-C10-O11 7°; N9-C10-N12-N13 -172°; C10-N12-N13-C14 -116°; N2 on C3 axial; N9 on C8 axial           0.297

### CN[C@@H]1CCCC[C@@H]1S(=O)(=O)c1cnccn1

conformer  shape                                                                                                                           energy above the lowest (eV)
1          C1-N2-C3-C4 -74°; C7-C8-S9-O10 179°; C8-S9-C12-C13 -130°; N2 on C3 axial; S9 on C8 equatorial; hydrogen bond N2-H···O11 2.26 Å  0.000
2          C1-N2-C3-C4 -72°; C7-C8-S9-O10 -73°; C8-S9-C12-C13 131°; N2 on C3 axial; S9 on C8 equatorial; hydrogen bond N2-H···O10 2.10 Å   0.006
3          C1-N2-C3-C4 -78°; C7-C8-S9-O10 55°; C8-S9-C12-C13 -116°; N2 on C3 axial; S9 on C8 equatorial                                    0.058
4          C1-N2-C3-C4 -80°; C7-C8-S9-O10 35°; C8-S9-C12-C13 133°; N2 on C3 equatorial; S9 on C8 axial                                     0.061
5          C1-N2-C3-C4 -74°; C7-C8-S9-O10 -177°; C8-S9-C12-C13 107°; N2 on C3 axial; S9 on C8 equatorial; hydrogen bond N2-H···O11 2.28 Å  0.076

### CN[C@@H]1CCCC[C@H]1S(=O)(=O)c1cnccn1

conformer  shape                                                                                                                               energy above the lowest (eV)
1          C1-N2-C3-C4 -72°; C7-C8-S9-O10 54°; C8-S9-C12-C13 129°; N2 on C3 equatorial; S9 on C8 equatorial; hydrogen bond N2-H···O11 2.06 Å   0.000
2          C1-N2-C3-C4 68°; C7-C8-S9-O10 -171°; C8-S9-C12-C13 128°; N2 on C3 equatorial; S9 on C8 equatorial                                   0.030
3          C1-N2-C3-C4 -69°; C7-C8-S9-O10 49°; C8-S9-C12-C13 -100°; N2 on C3 equatorial; S9 on C8 equatorial; hydrogen bond N2-H···O11 2.02 Å  0.078
4          C1-N2-C3-C4 57°; C7-C8-S9-O10 -22°; C8-S9-C12-C13 122°; N2 on C3 equatorial; S9 on C8 equatorial                                    0.090